## Tautomeric equilibria, computed (gas phase, 298.15 K, ±0.5 kcal/mol)

tautomer A	tautomer B	ΔH (A to B) (kcal/mol)	ΔG (A to B) (kcal/mol)	B at equilibrium (%)
C#CCNC(O)=NC#CC	C#CCNC(=O)NC#CC	-9.7	-10.6	>99
C#CCN=C(O)NC#CC	C#CCNC(=O)NC#CC	-18.9	-19.5	>99
C#CCN=C(O)NCC(C)=O	C#CCNC(=O)NCC(C)=O	-15.1	-15.5	>99
C#CCNC(=O)NC=C(C)O	C#CCNC(=O)NCC(C)=O	-7.8	-9.0	>99
C#CCN=C(O)NCC(=C)O	C#CCNC(=O)NCC(C)=O	-24.0	-26.0	>99
C#CCNC(=O)NCC(=C)O	C#CCNC(=O)NCC(C)=O	-10.2	-11.7	>99
C#CCN=C(O)NCF	C#CCNC(=O)NCF	-15.0	-15.2	>99
C#CCNC(O)=NCF	C#CCNC(=O)NCF	-14.7	-14.8	>99
C#CCN=C(O)NCOC	C#CCNC(=O)NCOC	-15.8	-16.1	>99
C#CCNC(O)=NCOC	C#CCNC(=O)NCOC	-14.0	-14.5	>99